**Geometry (calculated, gas phase, Å, at the energy minimum)**

31
C10H12ClN5O2S
Cl -1.78 3.53 3.09
C 0.84 -2.27 -3.57
C -2.44 0.50 2.34
H 0.38 0.32 -1.00
H 0.25 3.04 4.15
H 1.22 -0.26 -4.60
N -0.20 0.40 1.46
H 2.30 -2.54 -5.09
C 1.29 -2.13 -5.00
N -3.56 0.60 2.07
H 0.65 3.65 1.73
O 1.27 -0.79 -5.40
C 0.35 -1.63 -1.53
O -0.51 -1.83 1.13
H -0.19 -3.47 -0.47
H -0.91 -0.73 3.02
C -1.00 0.30 2.66
N -0.48 1.18 3.68
N 0.75 -1.24 -2.78
N 0.23 -0.59 -0.61
S 0.43 -3.77 -2.84
C -0.25 2.54 3.32
H 0.67 1.75 0.12
H -0.98 2.17 0.61
C -0.03 1.76 0.95
H -0.99 1.09 4.54
H 1.57 2.24 2.29
C 0.57 2.61 2.05
C 0.13 -2.96 -1.35
H 0.64 -2.71 -5.66
C -0.19 -0.75 0.68

Structure: N#C[C@@H]1N[C@H](Cl)CCN1C(=O)Nc1csc(CO)n1

47
C12H23N7O3S2
H 3.34 -3.14 -3.85
H -3.35 3.38 -1.54
H -3.36 -0.28 1.12
H -1.72 1.45 -0.79
C 2.05 -1.02 0.86
C 2.67 0.11 0.00
N 1.05 2.13 -0.44
C -3.82 2.92 -0.66
N 1.19 -1.84 3.21
H 1.54 -1.99 4.14
H 0.17 -1.89 3.10
O 0.90 0.59 2.55
H -0.32 -0.01 -0.53
H 0.52 -2.52 0.77
H 1.19 -0.23 -2.23
H 2.81 -1.79 0.94
H 1.97 -2.94 -1.11
H -2.10 0.81 2.92
O -1.35 -1.63 1.94
N -0.34 -0.79 0.10
C -1.33 -0.82 1.02
N 3.04 -0.39 -1.32
H 4.31 -1.90 -3.40
C 1.77 1.26 -0.20
O 3.12 -0.33 3.12
H -4.86 3.25 -0.63
C -2.57 0.79 -0.55
C -2.16 1.29 1.94
H -3.38 4.50 0.73
H -1.19 1.78 1.76
C 1.25 -2.13 -1.21
S -3.41 2.58 2.10
C 0.82 -1.66 0.18
N -3.84 1.47 -0.72
H 0.38 -2.50 -1.75
C 1.91 -1.02 -2.03
C -2.42 0.23 0.87
C -3.09 3.46 0.57
H 3.75 -1.11 -1.20
N 3.45 -2.39 -3.18
H 3.57 0.48 0.50
H 2.56 -0.73 -3.91
H -2.53 -0.05 -1.25
N 2.32 -1.52 -3.32
H -4.28 1.18 -1.57
H -2.01 3.46 0.41
S 1.82 -0.50 2.55

Structure: N#C[C@@H]1N[C@@H](NN)C[C@H](NC(=O)[C@@H]2CNCCSC2)[C@@H]1S(N)(=O)=O

47
C12H23N7O3S2
H 0.61 1.36 -2.01
H -0.91 -2.24 -0.04
H 1.47 -2.89 -0.56
C -0.46 -1.12 1.73
N 3.28 -3.13 1.46
S -1.52 -2.21 2.67
C -0.47 1.35 -1.85
C -1.97 3.83 -3.49
H -1.08 -0.24 1.56
H 1.48 -2.56 3.11
H 3.46 -3.59 0.58
H -0.64 5.39 -2.86
H -1.99 5.10 -1.77
N -2.88 -2.37 1.80
H 0.43 -0.54 3.62
N 1.82 -1.73 2.64
C -0.83 2.59 -1.01
H -2.34 4.52 -4.25
C -1.18 1.23 -3.19
S -0.95 2.60 -4.34
O -1.99 -0.16 -0.75
H -2.78 -2.96 0.99
H -2.25 1.09 -3.03
C -1.23 4.61 -2.40
H -3.36 -1.50 1.61
C 2.27 -2.12 1.30
N 0.21 -0.63 -0.57
H -1.91 2.65 -0.89
C 1.13 -2.67 0.45
N 4.53 -2.66 1.96
N 1.73 1.51 1.62
H 2.68 -1.21 0.84
H 0.54 3.71 -2.01
C 1.32 0.53 2.08
C 0.77 -0.73 2.60
H 4.71 -1.72 1.61
H -2.84 3.30 -3.09
C -0.05 -1.71 0.37
H 0.79 -3.60 0.91
H -0.41 2.45 -0.01
H -0.81 0.35 -3.72
O -1.86 -1.49 3.86
C -0.83 0.13 -1.02
H 4.43 -2.58 2.96
O -0.91 -3.50 2.73
H 1.14 -0.25 -0.65
N -0.34 3.85 -1.54

Structure: N#C[C@@H]1N[C@@H](NN)C[C@H](NC(=O)[C@@H]2CNCCSC2)[C@H]1S(N)(=O)=O

47
C12H23N7O3S2
H 1.87 2.60 -1.57
H 2.94 -0.23 0.53
H -4.30 -2.12 -2.28
H -5.44 -2.93 -0.27
H 1.84 0.23 2.73
H -0.29 1.33 1.87
S 0.39 3.65 0.51
H -0.24 -2.63 -0.14
N -0.07 4.36 -0.90
C 3.02 0.75 1.00
N -3.60 -2.38 0.49
H -2.15 -3.84 0.50
C -4.09 -3.12 -1.90
C 1.81 1.77 -0.86
O -1.89 0.18 0.12
C -1.57 -2.05 -1.74
H -1.07 4.50 -0.95
H 3.17 2.66 0.30
C -1.00 -0.66 0.21
C -1.18 -2.09 -0.26
H 5.59 -0.42 0.90
H -4.72 -3.82 -2.44
C -4.39 -3.20 -0.41
S -2.39 -3.53 -2.37
N 0.20 -0.35 0.77
H -4.28 -4.24 -0.08
O -0.67 3.71 1.46
H -0.36 1.76 -0.59
N 4.25 0.76 1.75
C 1.70 0.54 -1.67
C 0.52 1.00 1.21
O 1.68 4.18 0.81
N 1.60 -0.43 -2.29
H 0.93 -1.04 0.73
C 1.85 0.99 1.95
H 0.45 5.22 -1.04
H 5.25 0.92 0.01
C -2.22 -2.77 0.66
H -2.24 -1.21 -1.92
H -3.68 -1.39 0.29
H 4.36 1.64 2.24
N 3.05 1.73 -0.10
C 0.54 1.94 -0.01
H -1.91 -2.58 1.69
H -0.68 -1.90 -2.35
N 5.42 0.57 0.95
H 1.99 1.96 2.44

Structure: N#C[C@@H]1N[C@@H](NN)C[C@H](NC(=O)[C@H]2CNCCSC2)[C@H]1S(N)(=O)=O